## Conformers of COC[C@@H]1C[C@H]1C(C)=O (calculated, isolated molecules, atoms numbered as in the SMILES, hydrogens last, machine-learned potential, ±0.004 eV)

conformer  shape                                                   energy above the lowest (eV)
1          C1-O2-C3-C4 -179°; O2-C3-C4-C5 34°; C5-C6-C7-C8 -147°   0.000
2          C1-O2-C3-C4 68°; O2-C3-C4-C5 141°; C5-C6-C7-C8 -152°    0.022
3          C1-O2-C3-C4 -178°; O2-C3-C4-C5 -83°; C5-C6-C7-C8 -147°  0.029
4          C1-O2-C3-C4 -67°; O2-C3-C4-C5 163°; C5-C6-C7-C8 -152°   0.034
5          C1-O2-C3-C4 67°; O2-C3-C4-C5 -95°; C5-C6-C7-C8 -151°    0.041